Calculated bonds broken and formed (isolated molecules, 298.15 K, bond dissociation enthalpies in kJ/mol, ±3 kJ/mol)

CSc1nnn(C#N)c1OC1CCN(C)CO1 + chlorine, ClCl → hydrogen chloride, Cl + CN1CCC(Oc2c(SCCl)nnn2C#N)OC1; broken H-C in CSc1nnn(C#N)c1OC1CCN(C)CO1 399.1, Cl-Cl in chlorine, ClCl 242.0; formed H-Cl in hydrogen chloride, Cl 431.1, C-Cl in CN1CCC(Oc2c(SCCl)nnn2C#N)OC1 326.6; ΔH 641.1 - 757.7 = -116.6 kJ/mol